## Computed proton affinities (gas phase, 298.15 K, ±2 kJ/mol)

### CC#CCOOC(C)=O

ion formed: atom; proton affinity (kJ/mol)
CC#CCOOC(C)=[OH+]: O; 845.0

### CC(=O)CNOC(C)=O

CC(=O)C[NH2+]OC(C)=O: N; 896.0
CC(=O)CNOC(C)=[OH+]: O; 885.4
CC(=O)ONCC(C)=[OH+]: O; 885.3

### CC(=O)ONCCF

CC(=O)O[NH2+]CCF: N; 884.0
CC(=[OH+])ONCCF: O; 858.9
CC(=O)[OH+]NCCF: O; 762.8

### CCOC1CCCCO1

CCOC1CCCC[OH+]1: O; 843.5

### C#CCCC(C)C(=O)O

C#CCCC(C)C(O)=[OH+]: O; 843.5

### CC(C)N1CCCC1F

CC(C)[NH+]1CCCC1F: N; 937.2

### CC(C)(C)COCO

CC(C)(C)C[OH+]CO: O; 818.2

### C=Cc1ccnc(O)c1

C=Cc1cc[nH+]c(O)c1: N; 929.5
C=Cc1ccnc([OH2+])c1: O; 744.7

### CC(=O)CC1CCCO1

CC(=O)CC1CCC[OH+]1: O; 899.9
CC(=[OH+])CC1CCCO1: O; 896.3

### C=CCC(=O)OCS

C=CCC(=[OH+])OCS: O; 836.4
C=CCC(=O)OC[SH2+]: S; 780.2
C=CCC(=O)[OH+]CS: O; 759.1

### CC(O)C(=O)OCBr

CC(O)C(=[OH+])OCBr: O; 819.3
CC([OH2+])C(=O)OCBr: O; 790.0
CC(O)C(=O)[OH+]CBr: O; 737.2